**Computed bond strengths (isolated molecules, 298.15 K, some bonds left out, ±0.4 kcal/mol)**

**FN1CCN=N1**

bond	radicals formed	bond dissociation enthalpy (kcal/mol)
F-N	fluorine atom, [F] + C1CN=N[N]1	61.1
C-H	FN1C[CH]N=N1 + hydrogen atom, [H]	85.7

**N#CC1CN=NN1**

bond	radicals formed	bond dissociation enthalpy (kcal/mol)
C-H	N#C[C]1CN=NN1 + hydrogen atom, [H]	82.4
C-H	N#CC1[CH]N=NN1 + hydrogen atom, [H]	85.7
N-H	N#CC1CN=N[N]1 + hydrogen atom, [H]	95.6
C-C	[C]#N + [CH]1CN=NN1	107.2

**N#CCC1CN=NN1**

bond	radicals formed	bond dissociation enthalpy (kcal/mol)
C-C	[CH2]C#N + [CH]1CN=NN1	74.4
C-H	N#CCC1[CH]N=NN1 + hydrogen atom, [H]	84.2
C-H	N#CC[C]1CN=NN1 + hydrogen atom, [H]	92.1
C-H	N#C[CH]C1CN=NN1 + hydrogen atom, [H]	94.2
N-H	N#CCC1CN=N[N]1 + hydrogen atom, [H]	94.4
C-C	[C]#N + [CH2]C1CN=NN1	120.2

**NC(=O)N1CCN=N1**

bond	radicals formed	bond dissociation enthalpy (kcal/mol)
C-H	NC(=O)N1C[CH]N=N1 + hydrogen atom, [H]	81.1
C-N	N[C]=O + C1CN=N[N]1	86.2
C-H	NC(=O)N1[CH]CN=N1 + hydrogen atom, [H]	92.0
C-N	amino radical, [NH2] + O=[C]N1CCN=N1	102.0
N-H	[NH]C(=O)N1CCN=N1 + hydrogen atom, [H]	114.2

**NC1CN=NN1**

bond	radicals formed	bond dissociation enthalpy (kcal/mol)
C-N	amino radical, [NH2] + [CH]1CN=NN1	81.5
C-H	NC1[CH]N=NN1 + hydrogen atom, [H]	84.4
C-H	N[C]1CN=NN1 + hydrogen atom, [H]	92.9
N-H	NC1CN=N[N]1 + hydrogen atom, [H]	94.9
N-H	[NH]C1CN=NN1 + hydrogen atom, [H]	101.9

**NCN1CCN=N1**

bond	radicals formed	bond dissociation enthalpy (kcal/mol)
C-N	[CH2]N + C1CN=N[N]1	74.7
C-N	amino radical, [NH2] + [CH2]N1CCN=N1	81.8
C-H	NCN1C[CH]N=N1 + hydrogen atom, [H]	82.2
C-H	NCN1[CH]CN=N1 + hydrogen atom, [H]	89.9
C-H	N[CH]N1CCN=N1 + hydrogen atom, [H]	93.7
N-H	[NH]CN1CCN=N1 + hydrogen atom, [H]	101.6

**NN1CCN=N1**

bond	radicals formed	bond dissociation enthalpy (kcal/mol)
N-N	amino radical, [NH2] + C1CN=N[N]1	61.3
N-H	[NH]N1CCN=N1 + hydrogen atom, [H]	81.9
C-H	NN1C[CH]N=N1 + hydrogen atom, [H]	83.4
C-H	NN1[CH]CN=N1 + hydrogen atom, [H]	92.5

**O=C(O)CC1CN=NN1**

bond	radicals formed	bond dissociation enthalpy (kcal/mol)
C-C	[CH2]C(=O)O + [CH]1CN=NN1	78.8
C-H	O=C(O)CC1[CH]N=NN1 + hydrogen atom, [H]	83.1
C-H	O=C(O)C[C]1CN=NN1 + hydrogen atom, [H]	90.5
C-C	O=[C]O + [CH2]C1CN=NN1	93.8
N-H	O=C(O)CC1CN=N[N]1 + hydrogen atom, [H]	93.9
C-H	O=C(O)[CH]C1CN=NN1 + hydrogen atom, [H]	95.9
C-O	O=[C]CC1CN=NN1 + hydroxyl radical, [OH]	110.3
O-H	[O]C(=O)CC1CN=NN1 + hydrogen atom, [H]	111.2